One bond to hydrogen stretched or pressed: calculated positions (pm) and forces (nN, ±0.014); atoms in the order of the SMILES, hydrogens last

molecule                        bond    relaxed length (pm)  length (pm)  force on H, away from its neighbour (nN)  energy above the relaxed shape (zJ)
FC(F)(F)O[C@H]1CC[C@H](CCl)CC1  C7–H16  108.9                130.5        -6.328                                    84

# FC(F)(F)O[C@H]1CC[C@H](CCl)CC1

Positions:
F1 -425.3 -86.9 175.5
C2 -341.6 -28.1 92.0
F3 -388.7 -44.7 -32.5
F4 -344.9 104.0 115.5
O5 -220.5 -80.8 108.7
C6 -115.2 -24.5 26.4
C7 -31.1 71.2 108.6
C8 87.1 121.7 26.5
C9 172.5 6.3 -24.7
C10 287.9 53.5 -110.9
Cl11 403.5 155.1 -20.1
C12 86.5 -90.7 -105.8
C13 -33.1 -140.7 -25.4
H14 -161.1 28.3 -57.4
H15 4.9 17.7 196.8
H16 -104.8 170.6 150.2
H17 50.4 179.1 -59.3
H18 147.6 189.7 86.3
H19 213.9 -47.4 61.3
H20 252.3 113.8 -194.2
H21 345.0 -30.4 -149.7
H22 146.4 -175.6 -139.1
H23 51.0 -39.7 -196.0
H24 1.2 -198.9 60.4
H25 -96.1 -205.8 -86.0

Forces:
F1 -0.002 -0.010 0.027
C2 -0.061 0.095 0.009
F3 0.012 -0.014 -0.016
F4 -0.060 -0.060 -0.032
O5 0.086 -0.043 -0.029
C6 -0.278 0.314 0.113
C7 -2.993 4.127 1.648
C8 -0.149 0.266 0.098
C9 -0.015 -0.095 0.042
C10 -0.030 0.034 0.007
Cl11 0.009 0.003 0.020
C12 -0.006 -0.031 -0.054
C13 0.113 0.025 0.068
H14 0.011 -0.007 -0.010
H15 -0.182 0.250 0.107
H16 3.582 -4.830 -1.972
H17 0.000 0.004 -0.010
H18 -0.015 -0.023 -0.017
H19 0.003 -0.002 -0.014
H20 0.000 0.007 -0.008
H21 0.002 -0.014 0.001
H22 -0.009 0.006 0.002
H23 -0.003 0.005 0.008
H24 0.005 -0.018 0.001
H25 -0.022 0.012 0.011